# Conformers of CN(CBr)C(=O)CCC(=O)O, calculated (gas phase, atoms numbered as in the SMILES, hydrogens last, machine-learned potential, ±0.4 kJ/mol)

conformer: shape, relative energy (kJ/mol)
1: C1-N2-C3-Br4 77°; C1-N2-C5-O6 9°; N2-C5-C7-C8 -174°; C5-C7-C8-C9 69°; C7-C8-C9-O10 19°, 0.0
2: C1-N2-C3-Br4 76°; C1-N2-C5-O6 10°; N2-C5-C7-C8 179°; C5-C7-C8-C9 -68°; C7-C8-C9-O10 -20°, 3.3
3: C1-N2-C3-Br4 -76°; C1-N2-C5-O6 -10°; N2-C5-C7-C8 178°; C5-C7-C8-C9 -177°; C7-C8-C9-O10 3°, 3.7
4: C1-N2-C3-Br4 -79°; C1-N2-C5-O6 -8°; N2-C5-C7-C8 -176°; C5-C7-C8-C9 -78°; C7-C8-C9-O10 -109°; hydrogen bond O11-H···O6 1.79 Å, 6.4
5: C1-N2-C3-Br4 -76°; C1-N2-C5-O6 -10°; N2-C5-C7-C8 180°; C5-C7-C8-C9 62°; C7-C8-C9-O10 -156°, 8.1